Computed conformers (isolated molecules, atoms numbered as in the SMILES, hydrogens last, machine-learned potential, ±0.4 kJ/mol):

C=CCC(=O)[C@@H]1CC[C@@](OC)(C(N)=O)C[C@H]1[C@H](O)NC(C)=O

conformer: shape | energy above the lowest (kJ/mol)
- 1: C1-C2-C3-C4 115°; C2-C3-C4-O5 -126°; C3-C4-C6-C7 -105°; C8-C9-O10-C11 -169°; C8-C9-C12-N13 -94°; C4 on C6 equatorial; O10 on C9 axial; C12 on C9 equatorial; C17 on C16 equatorial; hydrogen bond O18-H···O22 2.19 Å; hydrogen bond N19-H···O5 2.21 Å | 0.00
- 2: C1-C2-C3-C4 -124°; C2-C3-C4-O5 -68°; C3-C4-C6-C7 -60°; C8-C9-O10-C11 -176°; C8-C9-C12-N13 -66°; C4 on C6 axial; O10 on C9 equatorial; C12 on C9 axial; C17 on C16 axial; hydrogen bond O18-H···O14 1.91 Å | 11.63
- 3: C1-C2-C3-C4 130°; C2-C3-C4-O5 13°; C3-C4-C6-C7 -118°; C8-C9-O10-C11 50°; C8-C9-C12-N13 -149°; C4 on C6 equatorial; O10 on C9 axial; C12 on C9 equatorial; C17 on C16 equatorial | 19.99
- 4: C1-C2-C3-C4 111°; C2-C3-C4-O5 96°; C3-C4-C6-C7 -92°; C8-C9-O10-C11 57°; C8-C9-C12-N13 48°; C4 on C6 equatorial; O10 on C9 axial; C12 on C9 equatorial; C17 on C16 equatorial; hydrogen bond O18-H···O22 2.08 Å | 20.79
- 5: C1-C2-C3-C4 -136°; C2-C3-C4-O5 -57°; C3-C4-C6-C7 62°; C8-C9-O10-C11 52°; C8-C9-C12-N13 -151°; C4 on C6 equatorial; O10 on C9 axial; C12 on C9 equatorial; C17 on C16 equatorial | 21.57

C=CCC(=O)[C@@H]1OCNC[C@@H]1CO

- 1: C1-C2-C3-C4 120°; C2-C3-C4-O5 -104°; C3-C4-C6-O7 -13°; C10-C11-C12-O13 -170°; C11-C12-O13-H28 -49°; C4 on C6 equatorial; C12 on C11 axial | 0.00
- 2: C1-C2-C3-C4 128°; C2-C3-C4-O5 25°; C3-C4-C6-O7 -39°; C10-C11-C12-O13 -39°; C11-C12-O13-H28 -59°; C4 on C6 axial; C12 on C11 equatorial; hydrogen bond O13-H···O5 1.86 Å | 1.41
- 3: C1-C2-C3-C4 94°; C2-C3-C4-O5 -86°; C3-C4-C6-O7 -48°; C10-C11-C12-O13 -38°; C11-C12-O13-H28 -57°; C4 on C6 axial; C12 on C11 equatorial; hydrogen bond O13-H···O5 1.87 Å | 4.54
- 4: C1-C2-C3-C4 115°; C2-C3-C4-O5 100°; C3-C4-C6-O7 -63°; C10-C11-C12-O13 -176°; C11-C12-O13-H28 174°; C4 on C6 axial; C12 on C11 equatorial | 6.05
- 5: C1-C2-C3-C4 122°; C2-C3-C4-O5 60°; C3-C4-C6-O7 -169°; C10-C11-C12-O13 54°; C11-C12-O13-H28 175°; C4 on C6 equatorial; C12 on C11 axial | 6.98

C=CCC(=O)CC(=O)[C@@H]1N[C@@H]2CCSC[C@@H]2CS1

- 1: C1-C2-C3-C4 -111°; C2-C3-C4-O5 -93°; C3-C4-C6-C7 70°; C4-C6-C7-O8 21°; C6-C7-C9-N10 -156°; hydrogen bond N10-H···O8 2.14 Å | 0.00
- 2: C1-C2-C3-C4 125°; C2-C3-C4-O5 5°; C3-C4-C6-C7 143°; C4-C6-C7-O8 84°; C6-C7-C9-N10 -178°; hydrogen bond N10-H···O8 2.07 Å | 4.14
- 3: C1-C2-C3-C4 116°; C2-C3-C4-O5 137°; C3-C4-C6-C7 92°; C4-C6-C7-O8 -122°; C6-C7-C9-N10 29°; hydrogen bond N10-H···O5 2.14 Å | 10.24
- 4: C1-C2-C3-C4 124°; C2-C3-C4-O5 -5°; C3-C4-C6-C7 -87°; C4-C6-C7-O8 88°; C6-C7-C9-N10 60°; hydrogen bond N10-H···O5 2.10 Å | 11.23
- 5: C1-C2-C3-C4 109°; C2-C3-C4-O5 -107°; C3-C4-C6-C7 81°; C4-C6-C7-O8 -114°; C6-C7-C9-N10 28°; hydrogen bond N10-H···O5 2.25 Å | 11.27

C=CCC(=O)CC(=O)[C@@H]1N[C@@H]2CCSC[C@H]2CS1

- 1: C1-C2-C3-C4 126°; C2-C3-C4-O5 10°; C3-C4-C6-C7 91°; C4-C6-C7-O8 -95°; C6-C7-C9-N10 -158°; C7 on C9 equatorial; C12 on C11 equatorial; C15 on C16 equatorial; N10 on C11 equatorial; C17 on C16 equatorial | 0.00
- 2: C1-C2-C3-C4 -127°; C2-C3-C4-O5 -16°; C3-C4-C6-C7 -76°; C4-C6-C7-O8 88°; C6-C7-C9-N10 58°; C7 on C9 equatorial; C12 on C11 equatorial; C15 on C16 equatorial; N10 on C11 equatorial; C17 on C16 equatorial | 6.02
- 3: C1-C2-C3-C4 111°; C2-C3-C4-O5 -130°; C3-C4-C6-C7 158°; C4-C6-C7-O8 126°; C6-C7-C9-N10 101°; C7 on C9 equatorial; C12 on C11 equatorial; C15 on C16 equatorial; N10 on C11 equatorial; C17 on C16 equatorial; hydrogen bond N10-H···O5 2.10 Å | 12.12
- 4: C1-C2-C3-C4 -112°; C2-C3-C4-O5 -107°; C3-C4-C6-C7 74°; C4-C6-C7-O8 -7°; C6-C7-C9-N10 40°; C7 on C9 equatorial; C12 on C11 equatorial; C15 on C16 equatorial; N10 on C11 equatorial; C17 on C16 equatorial | 12.55
- 5: C1-C2-C3-C4 128°; C2-C3-C4-O5 9°; C3-C4-C6-C7 81°; C4-C6-C7-O8 -16°; C6-C7-C9-N10 167°; C7 on C9 equatorial; C12 on C11 equatorial; C15 on C16 equatorial; N10 on C11 equatorial; C17 on C16 equatorial | 12.69

C=CCC(=O)CC(=O)[C@@H]1N[C@H]2CCSC[C@@H]2CS1

- 1: C1-C2-C3-C4 -99°; C2-C3-C4-O5 93°; C3-C4-C6-C7 48°; C4-C6-C7-O8 -103°; C6-C7-C9-N10 -161° | 0.00
- 2: C1-C2-C3-C4 -131°; C2-C3-C4-O5 -12°; C3-C4-C6-C7 62°; C4-C6-C7-O8 15°; C6-C7-C9-N10 -164° | 0.40
- 3: C1-C2-C3-C4 -126°; C2-C3-C4-O5 4°; C3-C4-C6-C7 74°; C4-C6-C7-O8 6°; C6-C7-C9-N10 -164° | 0.77
- 4: C1-C2-C3-C4 13°; C2-C3-C4-O5 -103°; C3-C4-C6-C7 -178°; C4-C6-C7-O8 -122°; C6-C7-C9-N10 -172° | 1.99
- 5: C1-C2-C3-C4 126°; C2-C3-C4-O5 10°; C3-C4-C6-C7 70°; C4-C6-C7-O8 13°; C6-C7-C9-N10 -158° | 2.13

C=CCC(=O)CC(=O)[C@@H]1N[C@H]2CCSC[C@H]2CS1

- 1: C1-C2-C3-C4 11°; C2-C3-C4-O5 -100°; C3-C4-C6-C7 176°; C4-C6-C7-O8 -108°; C6-C7-C9-N10 168°; C7 on C9 equatorial; C12 on C11 axial; C15 on C16 equatorial; N10 on C11 equatorial; C17 on C16 axial | 0.00
- 2: C1-C2-C3-C4 18°; C2-C3-C4-O5 -102°; C3-C4-C6-C7 80°; C4-C6-C7-O8 -15°; C6-C7-C9-N10 165°; C7 on C9 equatorial; C12 on C11 axial; C15 on C16 equatorial; N10 on C11 equatorial; C17 on C16 axial | 3.48
- 3: C1-C2-C3-C4 114°; C2-C3-C4-O5 120°; C3-C4-C6-C7 -160°; C4-C6-C7-O8 -98°; C6-C7-C9-N10 75°; C7 on C9 equatorial; C12 on C11 axial; C15 on C16 equatorial; N10 on C11 equatorial; C17 on C16 axial | 10.10
- 4: C1-C2-C3-C4 114°; C2-C3-C4-O5 84°; C3-C4-C6-C7 -62°; C4-C6-C7-O8 109°; C6-C7-C9-N10 78°; C7 on C9 equatorial; C12 on C11 axial; C15 on C16 equatorial; N10 on C11 equatorial; C17 on C16 axial | 10.72